## Heats of reaction (calculated, gas phase, 298.15 K, ±2 kJ/mol)

{"reaction": "C=CC(=O)C[N+](=O)[O-] + water (O) ⇌ O=C(CCO)C[N+](=O)[O-]", "type": "addition of water to the C=C bond", "heat_of_reaction_kj_per_mol": -45, "gibbs_energy_of_reaction_kj_per_mol": 1}
{"reaction": "C=CC(=O)C[N+](=O)[O-] + methanol (CO) ⇌ C=CC(O)(C[N+](=O)[O-])OC", "type": "addition of methanol to the carbonyl group", "heat_of_reaction_kj_per_mol": -54, "gibbs_energy_of_reaction_kj_per_mol": 1}
{"reaction": "C=CC(=O)C[N+](=O)[O-] + hydrogen ([H][H]) ⇌ C=CC(O)C[N+](=O)[O-]", "type": "hydrogenation of the C=O bond", "heat_of_reaction_kj_per_mol": -78, "gibbs_energy_of_reaction_kj_per_mol": -40}
{"reaction": "C=CC(=O)C[N+](=O)[O-] + hydrogen bromide (Br) ⇌ CC(Br)C(=O)C[N+](=O)[O-]", "type": "addition of hydrogen bromide to the C=C bond", "heat_of_reaction_kj_per_mol": -70, "gibbs_energy_of_reaction_kj_per_mol": -26}
{"reaction": "C=CC(=O)C[N+](=O)[O-] + methane (C) ⇌ acrolein (C=CC=O) + CC[N+](=O)[O-]", "type": "exchange of groups with methane", "heat_of_reaction_kj_per_mol": 9, "gibbs_energy_of_reaction_kj_per_mol": 0}
{"reaction": "C=CC(=O)C[N+](=O)[O-] + hydrogen bromide (Br) ⇌ O=C(CCBr)C[N+](=O)[O-]", "type": "addition of hydrogen bromide to the C=C bond", "heat_of_reaction_kj_per_mol": -68, "gibbs_energy_of_reaction_kj_per_mol": -26}
{"reaction": "C=CC(=O)C[N+](=O)[O-] + hydroxylamine (NO) ⇌ C=CC(C[N+](=O)[O-])=NO + water (O)", "type": "oxime formation", "heat_of_reaction_kj_per_mol": -58, "gibbs_energy_of_reaction_kj_per_mol": -51}
{"reaction": "C=CC(=O)C[N+](=O)[O-] + methylamine (CN) ⇌ C=CC(C[N+](=O)[O-])=NC + water (O)", "type": "imine formation with methylamine", "heat_of_reaction_kj_per_mol": -17, "gibbs_energy_of_reaction_kj_per_mol": -12}